## Conformers, calculated (gas phase, atoms numbered as in the SMILES, hydrogens last, ±0.1 kcal/mol)

### FC(F)N1C=CNC=C1

conformer: shape; relative energy (kcal/mol)
1: F1-C2-N4-C5 -78°; 0.00
2: F1-C2-N4-C5 -56°; 1.17

15
FC(F)N1C=CNC=C1 conformer 1, 0.00 kcal/mol
F 1.7825 -0.9324 -1.7103
C 1.8463 0.1959 -0.9312
F 2.9617 0.0468 -0.1837
N 0.7333 0.3578 -0.0969
C -0.4402 0.8590 -0.7242
C -1.6365 0.7098 -0.1577
N -1.7877 0.0531 1.0828
C -0.7293 -0.8356 1.3782
C 0.4740 -0.6989 0.8254
H 1.9589 1.0476 -1.5970
H -0.3102 1.3859 -1.6551
H -2.5250 1.1175 -0.6098
H -2.6994 -0.3516 1.2142
H -0.9286 -1.6097 2.1002
H 1.3002 -1.3450 1.0651

15
FC(F)N1C=CNC=C1 conformer 2, 1.17 kcal/mol
F -2.9079 -0.0221 0.1257
C -1.8456 0.5457 -0.4843
F -2.1754 0.7705 -1.7741
N -0.7514 -0.3655 -0.4430
C -0.4155 -0.7976 0.8775
C 0.7794 -0.5612 1.4229
N 1.7750 0.1688 0.7565
C 1.5700 0.2987 -0.6253
C 0.3841 0.0709 -1.1934
H -1.6625 1.5144 -0.0097
H -1.1674 -1.3657 1.3984
H 1.0308 -0.9426 2.3995
H 2.7163 -0.0604 1.0236
H 2.4267 0.5777 -1.2175
H 0.2433 0.1684 -2.2566

### O=C(O)CN1C=CNC=C1

conformer: shape | relative energy (kcal/mol)
1: O1-C2-O3-H11 180°; O1-C2-C4-N5 -179°; C2-C4-N5-C6 -115° | 0.00
2: O1-C2-O3-H11 0°; O1-C2-C4-N5 0°; C2-C4-N5-C6 -67° | 0.17
3: O1-C2-O3-H11 2°; O1-C2-C4-N5 -94°; C2-C4-N5-C6 61° | 0.41
4: O1-C2-O3-H11 3°; O1-C2-C4-N5 -101°; C2-C4-N5-C6 -75° | 1.06
5: O1-C2-O3-H11 -2°; O1-C2-C4-N5 146°; C2-C4-N5-C6 79° | 1.08

18
O=C(O)CN1C=CNC=C1 conformer 1, 0.00 kcal/mol
O -2.6882 1.1044 -2.5562
C -2.1257 0.5312 -1.6664
O -2.6814 -0.4600 -0.9654
C -0.7030 0.8850 -1.2407
N -0.2196 0.0445 -0.1513
C 0.0321 0.7244 1.0792
C 0.8563 0.2226 1.9986
N 1.5215 -1.0045 1.7971
C 1.6718 -1.3311 0.4335
C 0.8511 -0.8372 -0.4929
H -2.0004 -0.7323 -0.3207
H -0.7020 1.9366 -0.9559
H -0.0674 0.7967 -2.1213
H -0.5145 1.6380 1.2449
H 1.0131 0.7194 2.9414
H 2.3700 -1.0959 2.3302
H 2.4548 -2.0247 0.1762
H 0.9314 -1.1171 -1.5303

18
O=C(O)CN1C=CNC=C1 conformer 2, 0.17 kcal/mol
O 0.4268 2.1542 0.4310
C 0.9611 1.8611 -0.6016
O 1.6851 2.7331 -1.3373
C 0.9339 0.4964 -1.2687
N 0.1904 -0.5132 -0.5725
C 0.7220 -0.9402 0.6714
C -0.0264 -1.6106 1.5466
N -1.3805 -1.9245 1.2627
C -1.9651 -1.0111 0.3483
C -1.2167 -0.3404 -0.5268
H 1.6646 3.5735 -0.8622
H 1.9665 0.1697 -1.3962
H 0.5260 0.6270 -2.2716
H 1.7571 -0.7104 0.8668
H 0.3744 -1.9578 2.4841
H -1.9316 -2.0371 2.0982
H -3.0370 -0.9078 0.3714
H -1.6506 0.3381 -1.2437

18
O=C(O)CN1C=CNC=C1 conformer 3, 0.41 kcal/mol
O 1.7087 0.3966 2.3150
C 1.6304 -0.3858 1.4046
O 1.3070 -1.6834 1.5768
C 1.7983 -0.0336 -0.0609
N 0.5285 0.2498 -0.7091
C -0.1856 1.3548 -0.1697
C -1.5035 1.4811 -0.3278
N -2.2579 0.5271 -1.0506
C -1.6276 -0.7387 -1.1084
C -0.3104 -0.8707 -0.9485
H 1.1356 -1.8000 2.5204
H 2.4241 0.8536 -0.1178
H 2.2803 -0.8533 -0.5892
H 0.3975 2.0968 0.3513
H -2.0322 2.3430 0.0439
H -3.2186 0.4765 -0.7536
H -2.2509 -1.5855 -1.3432
H 0.1762 -1.8285 -1.0331

18
O=C(O)CN1C=CNC=C1 conformer 4, 1.06 kcal/mol
O 2.6926 -0.3738 1.0234
C 1.9495 -0.7803 0.1687
O 1.3831 -2.0021 0.2069
C 1.4835 0.0197 -1.0313
N 0.1339 0.5415 -0.8669
C -0.9243 -0.3910 -1.0085
C -1.9382 -0.4829 -0.1462
N -1.9955 0.2728 1.0454
C -1.0483 1.3173 1.0996
C -0.0375 1.4202 0.2343
H 1.6632 -2.4071 1.0379
H 2.1705 0.8537 -1.1539
H 1.5041 -0.6050 -1.9229
H -0.8849 -1.0171 -1.8864
H -2.7530 -1.1670 -0.3198
H -2.9274 0.5631 1.2928
H -1.1689 2.0335 1.8963
H 0.6974 2.2044 0.3305

### O=C(O)N1C=CNC=C1

1: O1-C2-O3-H10 0°; O1-C2-N4-C5 -2° | 0.00
2: O1-C2-O3-H10 -165°; O1-C2-N4-C5 -170° | 6.89

15
O=C(O)N1C=CNC=C1 conformer 1, 0.00 kcal/mol
O 2.3849 1.3097 0.9652
C 1.3528 1.4336 0.3430
O 0.9513 2.6093 -0.1988
N 0.4672 0.4381 0.0977
C 0.7518 -0.8698 0.5614
C -0.1873 -1.8143 0.5243
N -1.4956 -1.5527 0.0750
C -1.6245 -0.3840 -0.6956
C -0.7089 0.5853 -0.6789
H 1.6437 3.2348 0.0380
H 1.7466 -1.0276 0.9370
H 0.0181 -2.8143 0.8679
H -1.9719 -2.3529 -0.3037
H -2.5172 -0.2899 -1.2912
H -0.8109 1.4946 -1.2413

15
O=C(O)N1C=CNC=C1 conformer 2, 6.89 kcal/mol
O -2.5501 -0.8042 -1.3236
C -1.8554 0.1206 -0.9954
O -2.1599 1.3910 -1.3527
N -0.7225 -0.0122 -0.2341
C 0.0146 1.0571 0.3335
C 1.3001 0.8688 0.6448
N 1.9223 -0.3600 0.4006
C 1.0450 -1.4665 0.3791
C -0.2414 -1.3108 0.0706
H -1.4016 1.9667 -1.2183
H -0.5115 1.9577 0.6079
H 1.8841 1.6395 1.1217
H 2.7749 -0.5079 0.9101
H 1.4598 -2.4289 0.6280
H -0.9586 -2.1110 0.0278

### Br[C@H]1C=C1[C@H]1CO1

conformer: shape; relative energy (kcal/mol)
1: C3-C4-C5-C6 144°; 0.00
2: C3-C4-C5-C6 -69°; 1.61

12
Br[C@H]1C=C1[C@H]1CO1 conformer 1, 0.00 kcal/mol
Br 1.8583 1.4298 1.5385
C 0.9660 1.3300 -0.2125
C 1.4620 0.3900 -1.2260
C 0.3493 0.0654 -0.6273
C -0.7420 -0.8487 -0.3361
C -1.2946 -0.8710 1.0246
O -1.9961 -0.2299 -0.0348
H 0.5552 2.3058 -0.4257
H 2.2644 0.1577 -1.9001
H -0.8114 -1.7371 -0.9495
H -1.7419 -1.7876 1.3852
H -0.8694 -0.2044 1.7638

12
Br[C@H]1C=C1[C@H]1CO1 conformer 2, 1.61 kcal/mol
Br -3.1343 0.7720 -0.9268
C -1.6439 -0.4945 -0.7458
C -0.4645 -0.3653 -1.6118
C -0.3167 0.0136 -0.3735
C 0.4660 0.6147 0.6968
C 1.6525 -0.0696 1.2264
O 1.7791 1.0497 0.3547
H -2.0573 -1.4344 -0.4078
H -0.0819 -0.4558 -2.6100
H -0.0829 1.2813 1.3504
H 1.9379 -1.0200 0.7950
H 1.9459 0.1083 2.2523

### C#CC1=C[C@H]1[C@@H]1CO1

1: C4-C5-C6-C7 -124°; 0.00
2: C4-C5-C6-C7 6°; 0.40

14
C#CC1=C[C@H]1[C@@H]1CO1 conformer 1, 0.00 kcal/mol
C 0.8977 -2.1507 -2.7438
C 0.2688 -1.6755 -1.8286
C -0.4304 -1.0840 -0.7745
C -1.2898 -1.1376 0.2003
C -0.6451 0.2010 -0.0093
C 0.4015 0.6902 0.9293
C 0.2658 1.9766 1.6106
O 1.1482 1.8307 0.4953
H 1.4451 -2.5747 -3.5486
H -1.9947 -1.7083 0.7752
H -1.2106 0.9989 -0.4859
H 1.0032 -0.0821 1.3989
H 0.7534 2.1356 2.5637
H -0.6132 2.5797 1.4174

14
C#CC1=C[C@H]1[C@@H]1CO1 conformer 2, 0.40 kcal/mol
C -1.2971 -0.1744 3.1391
C -0.7263 -0.4729 2.1172
C -0.0390 -0.7681 0.9384
C 0.2155 -1.5358 -0.0795
C 1.0244 -0.2767 -0.0200
C 0.7489 0.8598 -0.9464
C -0.3945 0.8576 -1.8522
O 0.9217 0.6024 -2.3491
H -1.8068 0.0767 4.0358
H 0.0306 -2.4452 -0.6192
H 2.0612 -0.3431 0.2995
H 1.1479 1.8211 -0.6400
H -0.8292 1.7976 -2.1655
H -1.0573 0.0011 -1.8581

### C#CC1=C[C@H]1CC(=O)O

conformer: shape | relative energy (kcal/mol)
1: C4-C5-C6-C7 152°; C5-C6-C7-O8 9°; C6-C7-O9-H15 -179° | 0.00
2: C4-C5-C6-C7 -84°; C5-C6-C7-O8 105°; C6-C7-O9-H15 177° | 0.11
3: C4-C5-C6-C7 144°; C5-C6-C7-O8 -122°; C6-C7-O9-H15 -179° | 0.41
4: C4-C5-C6-C7 27°; C5-C6-C7-O8 97°; C6-C7-O9-H15 177° | 0.61

15
C#CC1=C[C@H]1CC(=O)O conformer 1, 0.00 kcal/mol
C -1.3430 -3.0084 0.7966
C -0.5067 -2.2997 0.2891
C 0.4451 -1.4457 -0.2719
C 1.3525 -1.1753 -1.1650
C 1.0889 -0.0854 -0.1710
C 0.3185 1.1493 -0.5649
C -0.4104 1.7638 0.5995
O -0.2899 1.4502 1.7535
O -1.2351 2.7556 0.1981
H -2.0735 -3.6377 1.2404
H 1.9213 -1.4890 -2.0201
H 1.8029 0.0745 0.6312
H 0.9819 1.9189 -0.9678
H -0.4072 0.9251 -1.3472
H -1.6454 3.1038 0.9997

15
C#CC1=C[C@H]1CC(=O)O conformer 2, 0.11 kcal/mol
C 1.2251 -3.6726 -0.2841
C 0.5269 -2.6894 -0.2128
C -0.2434 -1.5259 -0.1479
C -1.3214 -0.8852 0.1999
C -0.2753 -0.0575 -0.4822
C 0.5685 0.9298 0.3086
C -0.1750 2.2244 0.4682
O -0.7136 2.6112 1.4719
O -0.2216 2.9166 -0.6920
H 1.8277 -4.5446 -0.3429
H -2.2909 -0.8955 0.6610
H -0.4360 0.2307 -1.5173
H 0.7759 0.5360 1.3001
H 1.5064 1.1189 -0.2137
H -0.7534 3.7031 -0.5167

15
C#CC1=C[C@H]1CC(=O)O conformer 3, 0.41 kcal/mol
C -0.0065 3.2406 -0.6753
C -0.5178 2.1488 -0.5978
C -1.0660 0.8706 -0.4734
C -1.9518 -0.0302 -0.7853
C -0.9235 -0.4670 0.2114
C 0.1923 -1.4148 -0.1891
C 1.4847 -1.0896 0.5063
O 2.5297 -0.8323 -0.0295
O 1.3457 -1.1098 1.8509
H 0.4398 4.2004 -0.7543
H -2.8216 -0.3086 -1.3502
H -1.2047 -0.5318 1.2582
H -0.0825 -2.4381 0.0750
H 0.3731 -1.3641 -1.2598
H 2.2090 -0.8740 2.2129

15
C#CC1=C[C@H]1CC(=O)O conformer 4, 0.61 kcal/mol
C -0.0542 -1.4541 3.0765
C 0.1157 -0.6304 2.2099
C 0.2628 0.3265 1.2026
C 0.9936 1.1496 0.5066
C -0.4561 1.1148 0.1389
C -0.9592 0.4559 -1.1397
C -0.0380 -0.6389 -1.5912
O -0.1824 -1.8127 -1.3752
O 1.0327 -0.1503 -2.2566
H -0.1940 -2.1801 3.8382
H 1.9576 1.5721 0.2955
H -1.0903 1.9377 0.4588
H -1.9400 0.0162 -0.9709
H -1.0346 1.2065 -1.9264
H 1.5865 -0.9129 -2.4670